**Deprotonation enthalpies (computed, isolated molecules, 298.15 K, ±2 kJ/mol)**

**Nc1ccc(-c2ccccc2)cc1 ((4-aminophenyl)benzene)**

{"ion_formed": "[NH-]c1ccc(-c2ccccc2)cc1", "atom": "N", "deprotonation_enthalpy_kj_per_mol": 1505.5}

**O=C(O)Cc1ccccc1 (carboxymethylbenzene)**

{"ion_formed": "O=C([O-])Cc1ccccc1", "atom": "O", "deprotonation_enthalpy_kj_per_mol": 1427.4}
{"ion_formed": "O=C(O)[CH-]c1ccccc1", "atom": "C", "deprotonation_enthalpy_kj_per_mol": 1464.2}

**O=S(=O)(O)Oc1ccccc1 (sulfooxybenzene)**

{"ion_formed": "O=S(=O)([O-])Oc1ccccc1", "atom": "O", "deprotonation_enthalpy_kj_per_mol": 1280.2}

**O=[N+]([O-])Nc1ccccc1 (nitroaminobenzene)**

{"ion_formed": "O=[N+]([O-])[N-]c1ccccc1", "atom": "N", "deprotonation_enthalpy_kj_per_mol": 1389.5}